**Electron affinities of radicals, computed (isolated molecules, 298.15 K, ±0.019 eV)**

radical,anion,electron affinity (eV)
COC(=O)[C](O)S,COC(=O)[C-](O)S,1.503
COC(=O)C(O)[S],COC(=O)C(O)[S-],2.727